Computed bond dissociation enthalpy by substituent (isolated molecules, 298.15 K, machine-learned potential, ±2 kJ/mol)

substituent	molecule	product	bond dissociation enthalpy (kJ/mol)
methoxy	CC#CCC(OC)OC(C)=O	CC#CCC(OC)O[C]=O + [CH3]	393
chloro	CC#CCC(Cl)OC(C)=O	CC#CCC(Cl)O[C]=O + [CH3]	400
hydroxy	CC#CCC(O)OC(C)=O	CC#CCC(O)O[C]=O + [CH3]	399
trifluoromethoxy	CC#CCC(OC(C)=O)OC(F)(F)F	CC#CCC(O[C]=O)OC(F)(F)F + [CH3]	402
H	CC#CCCOC(C)=O	CC#CCCO[C]=O + [CH3]	394
acetyl	CC#CCC(OC(C)=O)C(C)=O	CC#CCC(O[C]=O)C(C)=O + [CH3]	400
methyl	CC#CCC(C)OC(C)=O	CC#CCC(C)O[C]=O + [CH3]	393